Bonds broken and formed, calculated (gas phase, 298.15 K, bond dissociation enthalpies in kJ/mol, from a machine-learned potential, ±2 kJ/mol)

O=[N+]([O-])c1ccnc(C(F)(F)F)n1 + water (O) → Oc1ccnc(C(F)(F)F)n1 + O=[NH+][O-]
Broken: C-N in O=[N+]([O-])c1ccnc(C(F)(F)F)n1 262, O-H in water (O) 496
Formed: C-O in Oc1ccnc(C(F)(F)F)n1 491, N-H in O=[NH+][O-] 294
ΔH = 758 - 785 = -27 kJ/mol